Calculated bond dissociation enthalpies (gas phase, 298.15 K, ±2 kJ/mol):

CCC(C)CCS

{"bond": "C-S", "radicals_formed": "[CH2]CC(C)CC + [SH] (sulfanyl radical)", "bond_dissociation_enthalpy_kj_per_mol": 312.6}
{"bond": "C-C", "radicals_formed": "[CH2]C(C)CC + [CH2]S", "bond_dissociation_enthalpy_kj_per_mol": 347.1}
{"bond": "C-C", "radicals_formed": "C[CH]CC + [CH2]CS", "bond_dissociation_enthalpy_kj_per_mol": 360.6}
{"bond": "C-C", "radicals_formed": "[CH2]C (ethyl radical) + C[CH]CCS", "bond_dissociation_enthalpy_kj_per_mol": 362.0}
{"bond": "S-H", "radicals_formed": "CCC(C)CC[S] + [H] (hydrogen atom)", "bond_dissociation_enthalpy_kj_per_mol": 363.4}
{"bond": "C-C", "radicals_formed": "CC[CH]CCS + [CH3] (methyl radical)", "bond_dissociation_enthalpy_kj_per_mol": 367.6}
{"bond": "C-C", "radicals_formed": "[CH3] (methyl radical) + [CH2]C(C)CCS", "bond_dissociation_enthalpy_kj_per_mol": 372.5}
{"bond": "C-H", "radicals_formed": "CCC(C)C[CH]S + [H] (hydrogen atom)", "bond_dissociation_enthalpy_kj_per_mol": 389.7}
{"bond": "C-H", "radicals_formed": "CC[C](C)CCS + [H] (hydrogen atom)", "bond_dissociation_enthalpy_kj_per_mol": 404.8}
{"bond": "C-H", "radicals_formed": "CCC(C)[CH]CS + [H] (hydrogen atom)", "bond_dissociation_enthalpy_kj_per_mol": 407.1}
{"bond": "C-H", "radicals_formed": "C[CH]C(C)CCS + [H] (hydrogen atom)", "bond_dissociation_enthalpy_kj_per_mol": 413.4}
{"bond": "C-H", "radicals_formed": "[CH2]CC(C)CCS + [H] (hydrogen atom)", "bond_dissociation_enthalpy_kj_per_mol": 421.9}
{"bond": "C-H", "radicals_formed": "[CH2]C(CC)CCS + [H] (hydrogen atom)", "bond_dissociation_enthalpy_kj_per_mol": 423.1}

CC(=O)OC(CC(F)F)=NO

{"bond": "N-O", "radicals_formed": "CC(=O)OC(=[N])CC(F)F + [OH] (hydroxyl radical)", "bond_dissociation_enthalpy_kj_per_mol": 276.8}
{"bond": "C-O", "radicals_formed": "C[C]=O (acetyl radical) + [O]C(CC(F)F)=NO", "bond_dissociation_enthalpy_kj_per_mol": 280.5}
{"bond": "C-C", "radicals_formed": "[CH2]C(=NO)OC(C)=O + F[CH]F", "bond_dissociation_enthalpy_kj_per_mol": 347.0}
{"bond": "O-H", "radicals_formed": "CC(=O)OC(CC(F)F)=N[O] + [H] (hydrogen atom)", "bond_dissociation_enthalpy_kj_per_mol": 368.4}
{"bond": "C-H", "radicals_formed": "CC(=O)OC([CH]C(F)F)=NO + [H] (hydrogen atom)", "bond_dissociation_enthalpy_kj_per_mol": 384.0}
{"bond": "C-O", "radicals_formed": "CC([O])=O + ON=[C]CC(F)F", "bond_dissociation_enthalpy_kj_per_mol": 398.6}
{"bond": "C-C", "radicals_formed": "[CH3] (methyl radical) + O=[C]OC(CC(F)F)=NO", "bond_dissociation_enthalpy_kj_per_mol": 403.0}
{"bond": "C-H", "radicals_formed": "[CH2]C(=O)OC(CC(F)F)=NO + [H] (hydrogen atom)", "bond_dissociation_enthalpy_kj_per_mol": 413.8}
{"bond": "C-H", "radicals_formed": "CC(=O)OC(C[C](F)F)=NO + [H] (hydrogen atom)", "bond_dissociation_enthalpy_kj_per_mol": 431.2}
{"bond": "C-C", "radicals_formed": "CC(=O)O[C]=NO + [CH2]C(F)F", "bond_dissociation_enthalpy_kj_per_mol": 435.4}
{"bond": "C-F", "radicals_formed": "CC(=O)OC(C[CH]F)=NO + [F] (fluorine atom)", "bond_dissociation_enthalpy_kj_per_mol": 507.9}